Enthalpies of isomers (calculated, gas phase, 298.15 K)

C5H9NO2 (±0.18 kcal/mol)

isomer	enthalpy above the lowest of these (kcal/mol)
C/N=C(\CC=O)OC	0.0
C/N=C(/CC=O)OC	3.7

C12H18N2O2 (±0.7 kcal/mol)

isomer	enthalpy above the lowest of these (kcal/mol)
CN(C)COC(=O)[C@H](N)Cc1ccccc1	0.0
OC[C@H]1CCCC[C@@H]1OCc1cccnn1	32.0
CC(C)(C)[C@H](N)Cc1ccc([N+](=O)[O-])cc1	52.6
CN(C)c1cc(C(C)(C)C)ccc1[N+](=O)[O-]	68.0

C9H15O2PS (±0.2 kcal/mol)

isomer	enthalpy above the lowest of these (kcal/mol)
C=C[C@H](OC(C)=O)S/C=C/P(C)C	0.0
C=C[C@H](OC(C)=O)S/C=C\P(C)C	1.2

C16H29N (±0.3 kcal/mol)

isomer	enthalpy above the lowest of these (kcal/mol)
C1CC[C@H]2CCCCC[C@@]23CCCN[C@@H]3CC1	0.0
C1CC[C@H]2CCCCC[C@]23CCCN[C@H]3CC1	1.0
C1CC[C@H]2CCCCC[C@@]23CCCN[C@H]3CC1	3.7
C1CC[C@H]2CCCCC[C@]23CCCN[C@@H]3CC1	4.5